Vibrations of C[S@](=O)CC(=C=O)C#N, C5H5NO2S, computed (isolated molecules, harmonic)

Vibrational wavenumbers, cm⁻¹: 34, 84, 108, 140, 194, 223, 265, 297, 340, 450, 484, 498, 565, 655, 661, 702, 750, 866, 952, 977, 1098, 1131, 1258, 1265, 1335, 1364, 1450, 1458, 1474, 2200, 2266, 3047, 3076, 3142, 3154, 3162
Zero-point energy: 246 kJ/mol
Entropy at 298.15 K (vibrations below 60 cm^-1 counted as 60): 408.6 J/(mol K)
Rotational constants (GHz): 1.862, 1.196, 0.861